Conformers (computed, isolated molecules, atoms numbered as in the SMILES, hydrogens last, machine-learned potential, ±0.1 kcal/mol)

CC(C)(C)[C@@]1(F)S[C@@H](O)[C@H]2CC[C@H](CO)C[C@@]2(C)[C@H]1[N+](=O)[O-]

| conformer | shape | relative energy (kcal/mol) |
| --- | --- | --- |
| 1 | C1-C2-C5-F6 61°; S7-C8-O9-H33 48°; C12-C13-C14-O15 172°; C13-C14-O15-H42 179°; C17-C19-N20-O21 -109°; hydrogen bond O9-H···O22 1.83 Å | 0.00 |
| 2 | C1-C2-C5-F6 -58°; S7-C8-O9-H33 46°; C12-C13-C14-O15 59°; C13-C14-O15-H42 -68°; C17-C19-N20-O21 72°; hydrogen bond O9-H···O21 1.84 Å | 0.43 |
| 3 | C1-C2-C5-F6 -177°; S7-C8-O9-H33 46°; C12-C13-C14-O15 166°; C13-C14-O15-H42 68°; C17-C19-N20-O21 73°; hydrogen bond O9-H···O21 1.84 Å | 0.64 |
| 4 | C1-C2-C5-F6 61°; S7-C8-O9-H33 45°; C12-C13-C14-O15 -61°; C13-C14-O15-H42 71°; C17-C19-N20-O21 70°; hydrogen bond O9-H···O21 1.88 Å | 1.25 |

CC(C)(C)[C@@]1(F)S[C@@H](O)[C@H]2CC[C@H](CO)C[C@]2(C)[C@@H]1[N+](=O)[O-]

| conformer | shape | relative energy (kcal/mol) |
| --- | --- | --- |
| 1 | C1-C2-C5-F6 174°; S7-C8-O9-H33 -55°; C12-C13-C14-O15 61°; C13-C14-O15-H42 179°; C17-C19-N20-O21 -72° | 0.00 |
| 2 | C1-C2-C5-F6 173°; S7-C8-O9-H33 -55°; C12-C13-C14-O15 -61°; C13-C14-O15-H42 -74°; C17-C19-N20-O21 107° | 0.14 |
| 3 | C1-C2-C5-F6 51°; S7-C8-O9-H33 -55°; C12-C13-C14-O15 59°; C13-C14-O15-H42 70°; C17-C19-N20-O21 107° | 0.28 |
| 4 | C1-C2-C5-F6 173°; S7-C8-O9-H33 -55°; C12-C13-C14-O15 171°; C13-C14-O15-H42 174°; C17-C19-N20-O21 106° | 0.53 |
| 5 | C1-C2-C5-F6 173°; S7-C8-O9-H33 -167°; C12-C13-C14-O15 -61°; C13-C14-O15-H42 -75°; C17-C19-N20-O21 -74° | 2.49 |

C[C@@]12C[C@@H](CO)NC[C@@H]1CC[C@@H]1OC[C@@H]1CN2

| conformer | shape | relative energy (kcal/mol) |
| --- | --- | --- |
| 1 | C3-C4-C5-O6 62°; C4-C5-O6-H26 37°; C1 on C2 equatorial; N17 on C2 axial; C5 on C4 equatorial; C10 on C9 equatorial; hydrogen bond O6-H···N7 2.24 Å | 0.00 |
| 2 | C3-C4-C5-O6 177°; C4-C5-O6-H26 -97°; C1 on C2 equatorial; N17 on C2 axial; C5 on C4 equatorial; C10 on C9 equatorial | 0.93 |
| 3 | C3-C4-C5-O6 179°; C4-C5-O6-H26 -36°; C1 on C2 equatorial; N17 on C2 axial; C5 on C4 equatorial; C10 on C9 equatorial; hydrogen bond O6-H···N7 2.21 Å | 1.54 |
| 4 | C3-C4-C5-O6 -66°; C4-C5-O6-H26 176°; C1 on C2 equatorial; N17 on C2 axial; C5 on C4 equatorial; C10 on C9 equatorial | 1.87 |
| 5 | C3-C4-C5-O6 -64°; C4-C5-O6-H26 -68°; C1 on C2 equatorial; N17 on C2 axial; C5 on C4 equatorial; C10 on C9 equatorial | 2.05 |

C[C@@]12C[C@@H](CO)NC[C@@H]1CC[C@@H]1OC[C@H]1CN2

| conformer | shape | relative energy (kcal/mol) |
| --- | --- | --- |
| 1 | C3-C4-C5-O6 65°; C4-C5-O6-H26 -76°; C1 on C2 equatorial; N17 on C2 axial; C5 on C4 equatorial; C10 on C9 equatorial | 0.00 |
| 2 | C3-C4-C5-O6 62°; C4-C5-O6-H26 38°; C1 on C2 equatorial; N17 on C2 axial; C5 on C4 equatorial; C10 on C9 equatorial; hydrogen bond O6-H···N7 2.25 Å | 1.45 |
| 3 | C3-C4-C5-O6 180°; C4-C5-O6-H26 -37°; C1 on C2 equatorial; N17 on C2 axial; C5 on C4 equatorial; C10 on C9 equatorial; hydrogen bond O6-H···N7 2.23 Å | 2.24 |
| 4 | C3-C4-C5-O6 175°; C4-C5-O6-H26 -74° | 2.56 |
| 5 | C3-C4-C5-O6 -176°; C4-C5-O6-H26 -171° | 3.07 |

C[C@@]12C[C@@H](N)CCC[C@@]1(C(N)=O)[C@H](C#N)[C@@H](F)O2

| conformer | shape | relative energy (kcal/mol) |
| --- | --- | --- |
| 1 | C3-C4-N5-H25 -55°; C8-C9-C10-N11 -167°; C9-C10-N11-H33 -174°; hydrogen bond N11-H···O18 2.06 Å | 0.00 |
| 2 | C3-C4-N5-H25 64°; C8-C9-C10-N11 -167°; C9-C10-N11-H33 4°; hydrogen bond N11-H···O18 2.06 Å | 0.96 |
| 3 | C3-C4-N5-H25 179°; C8-C9-C10-N11 -171°; C9-C10-N11-H33 18°; hydrogen bond N11-H···O18 2.03 Å | 2.82 |
| 4 | C3-C4-N5-H25 80°; C8-C9-C10-N11 -177°; C9-C10-N11-H33 19°; hydrogen bond N11-H···O18 2.08 Å | 3.09 |
| 5 | C3-C4-N5-H25 65°; C8-C9-C10-N11 -176°; C9-C10-N11-H33 18°; hydrogen bond N11-H···O18 2.08 Å | 3.69 |

C[C@@]12C[C@@H](N)CCC[C@]1(C(N)=O)[C@@H](C#N)[C@H](F)O2

| conformer | shape | relative energy (kcal/mol) |
| --- | --- | --- |
| 1 | C3-C4-N5-H25 175°; C8-C9-C10-N11 -85°; C9-C10-N11-H33 -28° | 0.00 |
| 2 | C3-C4-N5-H25 67°; C8-C9-C10-N11 -85°; C9-C10-N11-H33 -28° | 0.77 |
| 3 | C3-C4-N5-H25 -66°; C8-C9-C10-N11 -174°; C9-C10-N11-H33 -175°; hydrogen bond N11-H···O18 2.15 Å | 1.05 |
| 4 | C3-C4-N5-H25 -65°; C8-C9-C10-N11 -175°; C9-C10-N11-H33 -177°; hydrogen bond N11-H···O18 2.04 Å | 1.27 |
| 5 | C3-C4-N5-H25 59°; C8-C9-C10-N11 -174°; C9-C10-N11-H33 -176°; hydrogen bond N11-H···O18 2.14 Å | 1.91 |